## Deprotonation enthalpies of C=CCC1CCOC1=O (computed, gas phase, 298.15 K, from a machine-learned potential, ±0.02 eV)

ion formed,atom,deprotonation enthalpy (eV)
C=CC[C-]1CCOC1=O,C,15.852